## Tautomers (computed, gas phase, 298.15 K, machine-learned potential, ±0.5 kcal/mol)

tautomer A               tautomer B               ΔH (A to B) (kcal/mol)  ΔG (A to B) (kcal/mol)
N#CC1CCCCC1[N+](=O)[O-]  N#CC1CCCCC1=[N+]([O-])O  11.9                    11.3
NC(=O)C1CCCCC1C(=O)O     NC(O)=C1CCCCC1=C(O)O     42.7                    43.2
NC(=O)C1CCCCC1C(=O)O     N=C(O)C1CCCCC1C(=O)O     14.6                    14.7
NC(=O)C1CCCCC1C(=O)O     NC(=O)C1CCCCC1=C(O)O     24.0                    24.1
NC(=O)C1CCCCC1C(=O)O     NC(O)=C1CCCCC1C(=O)O     24.7                    24.7
NC(=O)C1CCCCC1C(N)=O     NC(=O)C1CCCCC1=C(N)O     25.5                    25.8
NC(=O)C1CCCCC1C(N)=O     N=C(O)C1CCCCC1=C(N)O     38.0                    38.4
NC(=O)C1CCCCC1C(N)=O     N=C(O)C1CCCCC1C(=N)O     25.7                    26.6
NC(=O)C1CCCCC1C(N)=O     N=C(O)C1CCCCC1C(N)=O     14.9                    15.3
NC(=O)C1CCCCC1CO         N=C(O)C1CCCCC1CO         13.7                    13.1
NC(=O)C1CCCCC1CO         NC(O)=C1CCCCC1CO         27.2                    27.3
NC(=O)C1CCCCC1F          N=C(O)C1CCCCC1F          12.5                    12.5
NC(=O)C1CCCCC1F          NC(O)=C1CCCCC1F          23.7                    23.6
NC(=O)C1CCCCC1O          N=C(O)C1CCCCC1O          13.4                    13.6
NC(=O)C1CCCCC1O          NC(O)=C1CCCCC1O          24.5                    23.9
NC(=O)C1CCCCC1S          N=C(O)C1CCCCC1S          13.3                    13.5
NC(=O)C1CCCCC1S          NC(O)=C1CCCCC1S          25.3                    25.3
NC(=O)C1CCCCC1c1ccccc1   N=C(O)C1CCCCC1c1ccccc1   12.4                    12.6
NC(=O)C1CCCCC1c1ccccc1   NC(O)=C1CCCCC1c1ccccc1   26.4                    26.4
NC1CCCCC1C=O             NC1CCCCC1=CO             5.9                     6.2
NC1CCCCC1[N+](=O)[O-]    NC1CCCCC1=[N+]([O-])O    14.3                    13.9
NCC1CCCCC1C(=O)O         NCC1CCCCC1=C(O)O         21.4                    21.3
NCC1CCCCC1C=O            NCC1CCCCC1=CO            7.7                     7.8